Proton affinities of O=C(Cc1cccs1)ON=CS, calculated (gas phase, 298.15 K, machine-learned potential, ±2 kJ/mol)

ion formed,atom,proton affinity (kJ/mol)
O=C(Cc1cccs1)O[NH+]=CS,N,877.1
[OH+]=C(Cc1cccs1)ON=CS,O,859.7
O=C(Cc1cccs1)ON=C[SH2+],S,747.9